## Calculated conformers of CCCC(=O)/C=C/CCc1ccccc1 (isolated molecules, atoms numbered as in the SMILES, hydrogens last, from a machine-learned potential, ±0.4 kJ/mol)

conformer	shape	energy above the lowest (kJ/mol)
1	C1-C2-C3-C4 -63°; C2-C3-C4-O5 109°; C3-C4-C6-C7 167°; C6-C7-C8-C9 103°; C7-C8-C9-C10 -66°	0.00
2	C1-C2-C3-C4 179°; C2-C3-C4-O5 -1°; C3-C4-C6-C7 0°; C6-C7-C8-C9 118°; C7-C8-C9-C10 60°	0.95
3	C1-C2-C3-C4 72°; C2-C3-C4-O5 11°; C3-C4-C6-C7 1°; C6-C7-C8-C9 120°; C7-C8-C9-C10 60°	1.44
4	C1-C2-C3-C4 -73°; C2-C3-C4-O5 -7°; C3-C4-C6-C7 3°; C6-C7-C8-C9 118°; C7-C8-C9-C10 -63°	2.60
5	C1-C2-C3-C4 -180°; C2-C3-C4-O5 -2°; C3-C4-C6-C7 -2°; C6-C7-C8-C9 -117°; C7-C8-C9-C10 62°	2.62